Enthalpies of isomers, calculated (isolated molecules, 298.15 K)

C14H22O3 (±1.1 kJ/mol):

| isomer | relative enthalpy (kJ/mol) |
| --- | --- |
| COc1ccc([C@H](O)[C@@H](O)CC(C)(C)C)cc1 | 0.0 |
| COc1ccc([C@H](O)[C@H](O)CC(C)(C)C)cc1 | 6.4 |

C7H12BNO4 (±1 kJ/mol):

| isomer | relative enthalpy (kJ/mol) |
| --- | --- |
| C=C[C@H](N/C=C/CC(=O)O)B(O)O | 0.0 |
| C=C[C@H](N/C=C\CC(=O)O)B(O)O | 0.2 |

C12H18BrN (±1 kJ/mol):

| isomer | relative enthalpy (kJ/mol) |
| --- | --- |
| CC(C)[C@H]1C[C@H](Br)[C@H]2CCC[C@@]12C#N | 0.0 |
| CC(C)[C@H]1C[C@H](Br)[C@H]2CCC[C@]12C#N | 30.8 |
| CC(C)[C@H]1C[C@@H](Br)[C@H]2CCC[C@]12C#N | 40.8 |
| CC(C)[C@H]1C[C@H](Br)[C@@H]2CCC[C@]21C#N | 58.4 |

C4H8N2 (±0.7 kJ/mol):

| isomer | relative enthalpy (kJ/mol) |
| --- | --- |
| N=C/C=C/CN | 0.0 |
| N=C/C=C\CN | 9.8 |

C15H23N3O2S2Si (±1.4 kJ/mol):

| isomer | relative enthalpy (kJ/mol) |
| --- | --- |
| COC(=O)[C@]1(S)CC[C@@H]1/C=N/[C@@]1([Si](C)(C)C)Cc2[nH]cnc2S1 | 0.0 |
| COC(=O)[C@]1(S)CC[C@H]1/C=N/[C@@]1([Si](C)(C)C)Cc2[nH]cnc2S1 | 3.8 |
| COC(=O)[C@]1(S)CC[C@@H]1/C=N/[C@]1([Si](C)(C)C)Cc2[nH]cnc2S1 | 4.0 |
| COC(=O)[C@]1(S)CC[C@H]1/C=N\[C@]1([Si](C)(C)C)Cc2[nH]cnc2S1 | 37.4 |

C6H6FNO2 (±0.8 kJ/mol):

| isomer | relative enthalpy (kJ/mol) |
| --- | --- |
| C=C/C=C(\F)C(=O)C(N)=O | 0.0 |
| C=C/C=C(/F)C(=O)C(N)=O | 22.1 |

C11H19N2P (±3 kJ/mol):

| isomer | relative enthalpy (kJ/mol) |
| --- | --- |
| CP(C)C[C@H](CN)c1ccc(N)cc1 | 0.0 |
| C[C@H](CN)c1cccc(N)c1P(C)C | 15.4 |

C12H11F3O2 (±3 kJ/mol):

| isomer | relative enthalpy (kJ/mol) |
| --- | --- |
| C/C(=C/CC(=O)O)c1ccc(C(F)(F)F)cc1 | 0.0 |
| CC(=O)OC/C=C/c1ccc(C(F)(F)F)cc1 | 37.3 |
| COC(=O)/C=C(\C)c1ccc(C(F)(F)F)cc1 | 38.4 |
| C[C@H](O)/C=C/C(=O)c1ccc(C(F)(F)F)cc1 | 82.2 |
| O=C(/C=C/Cc1ccccc1)COC(F)(F)F | 98.8 |
| Cc1ccc(/C=C/[C@H](C=O)OC(F)(F)F)cc1 | 105.9 |
| Cc1ccc([C@H](C=O)/C=C\OC(F)(F)F)cc1 | 110.6 |
| O=C[C@H](/C=C\OC(F)(F)F)Cc1ccccc1 | 119.0 |
| COc1ccc(CC(=O)/C=C/C(F)(F)F)cc1 | 129.5 |
| COc1ccc([C@H](C=O)/C=C/C(F)(F)F)cc1 | 150.9 |
| CO[C@H](C=O)/C=C/c1ccc(C(F)(F)F)cc1 | 156.7 |
| O[C@H](/C=C/[C@H]1CO1)c1ccc(C(F)(F)F)cc1 | 210.6 |